Computed tautomers (isolated molecules, 298.15 K, machine-learned potential, ±1.4 kJ/mol):

tautomer A,tautomer B,ΔH (A to B) (kJ/mol),ΔG (A to B) (kJ/mol)
CCCC(=O)CN,CCCC(O)=CN,37,38
CCCC(=O)CN,CCC=C(O)CN,38,41
CCCC(=O)CN,CCCC(O)C=N,32,36